**Calculated geometry (gas phase, Å, at the energy minimum)**

23
C7H12O4
C -0.945 -1.140 0.191
H 0.789 0.617 -2.884
H -1.910 1.072 2.693
H -0.250 0.700 2.213
C 0.542 -1.299 0.516
H -1.362 0.528 -0.660
C -1.282 0.746 1.864
H -0.510 2.067 0.659
O 1.303 1.356 0.010
C 1.652 0.966 -2.315
C 1.465 0.552 -0.887
C -1.735 -0.621 1.386
H 2.536 0.484 -2.733
H 1.738 2.045 -2.390
H -1.634 -1.329 2.208
H 2.517 -1.190 -0.259
O -1.391 1.711 0.808
H -1.288 -2.153 -0.045
H -2.788 -0.582 1.100
H 1.272 -1.495 -1.491
O 0.907 -1.742 1.579
O -1.138 -0.360 -0.976
C 1.511 -0.932 -0.588

Structure: CC(=O)CC(=O)[C@H](O)CCO